# Conformers, computed (isolated molecules, atoms numbered as in the SMILES, hydrogens last, from a machine-learned potential, ±0.1 kcal/mol)

## CC(C)(C)/C=C/C=C\C=C\C(C)(C)C

| conformer | shape | energy above the lowest (kcal/mol) |
| --- | --- | --- |
| 1 | C1-C2-C5-C6 -121°; C5-C6-C7-C8 180°; C7-C8-C9-C10 -180°; C9-C10-C11-C12 -121° | 0.00 |
| 2 | C1-C2-C5-C6 122°; C5-C6-C7-C8 174°; C7-C8-C9-C10 -43°; C9-C10-C11-C12 1° | 2.88 |

## CC(C)(C)\C=C/C=C/C=C/C(C)(C)C

| conformer | shape | energy above the lowest (kcal/mol) |
| --- | --- | --- |
| 1 | C1-C2-C5-C6 -180°; C5-C6-C7-C8 180°; C7-C8-C9-C10 -180°; C9-C10-C11-C12 0° | 0.00 |
| 2 | C1-C2-C5-C6 -61°; C5-C6-C7-C8 179°; C7-C8-C9-C10 -32°; C9-C10-C11-C12 -2° | 3.08 |

## CC(=O)[C@H]1C[C@H]2[C@@H](Br)C[C@]21OC(F)(F)F

| conformer | shape | energy above the lowest (kcal/mol) |
| --- | --- | --- |
| 1 | C1-C2-C4-C5 -173°; C9-C10-O11-C12 -177°; C10-O11-C12-F13 43° | 0.00 |
| 2 | C1-C2-C4-C5 64°; C9-C10-O11-C12 82°; C10-O11-C12-F13 -178° | 1.16 |
| 3 | C1-C2-C4-C5 147°; C9-C10-O11-C12 87°; C10-O11-C12-F13 81° | 1.21 |
| 4 | C1-C2-C4-C5 58°; C9-C10-O11-C12 -59°; C10-O11-C12-F13 -54° | 1.88 |
| 5 | C1-C2-C4-C5 -124°; C9-C10-O11-C12 83°; C10-O11-C12-F13 63° | 4.04 |